Computed electron affinities of radicals (isolated molecules, 298.15 K, ±0.5 kcal/mol):

radical	anion	electron affinity (kcal/mol)
Cc1ccc(C(Cc2ccc([NH])cc2)N=O)cc1	Cc1ccc(C(Cc2ccc([NH-])cc2)N=O)cc1	43.6
CCc1cc(C([NH])=O)[nH]n1	CCc1cc(C([NH-])=O)[nH]n1	77.1
CCC1=N[N]C(C(N)=O)=C1	CCc1cc(C(N)=O)[n-]n1	77.2